## Proton affinities, calculated (gas phase, 298.15 K, from a machine-learned potential, ±0.02 eV)

### CC(=O)OC1CCCC1C(=O)N=[N+]=[N-]

| ion formed | atom | proton affinity (eV) |
| --- | --- | --- |
| CC(=O)OC1CCCC1C(=[OH+])N=[N+]=[N-] | O | 9.327 |
| CC(=[OH+])OC1CCCC1C(=O)N=[N+]=[N-] | O | 9.317 |

### CC(=O)OC1CCCC1C(C)=O

| ion formed | atom | proton affinity (eV) |
| --- | --- | --- |
| CC(=O)C1CCCC1OC(C)=[OH+] | O | 9.378 |
| CC(=O)OC1CCCC1C(C)=[OH+] | O | 9.348 |

### CC(=O)OC1CCCC1C(N)=O

| ion formed | atom | proton affinity (eV) |
| --- | --- | --- |
| CC(=O)OC1CCCC1C(N)=[OH+] | O | 9.435 |

### CC(=O)OC1CCCC1C1CC1

| ion formed | atom | proton affinity (eV) |
| --- | --- | --- |
| CC(=O)[OH+]C1CCCC1C1CC1 | O | 8.245 |

### CC(=O)OC1CCCC1CO

| ion formed | atom | proton affinity (eV) |
| --- | --- | --- |
| CC(=[OH+])OC1CCCC1CO | O | 8.877 |
| CC(=O)[OH+]C1CCCC1CO | O | 8.522 |

### CC(=O)OC1CCCC1N

| ion formed | atom | proton affinity (eV) |
| --- | --- | --- |
| CC(=O)OC1CCCC1[NH3+] | N | 9.922 |